Reaction enthalpies from bond strengths, calculated (gas phase, 298.15 K, bond dissociation enthalpies in kcal/mol, machine-learned potential, ±0.5 kcal/mol)

methyl phosphate (COP(=O)(O)O) + chlorine (ClCl) -> O=P(O)(O)OCCl + hydrogen chloride (Cl)
Broken: C-H in methyl phosphate (COP(=O)(O)O) 100.1, Cl-Cl in chlorine (ClCl) 57.8
Formed: C-Cl in O=P(O)(O)OCCl 83.9, H-Cl in hydrogen chloride (Cl) 103.0
ΔH = 157.9 - 186.9 = -29.0 kcal/mol

COc1ccc(COP(=O)(O)O)cc1 + water (O) -> COc1ccc(O)cc1 + methyl phosphate (COP(=O)(O)O)
Broken: C-C in COc1ccc(COP(=O)(O)O)cc1 104.9, O-H in water (O) 118.6
Formed: C-O in COc1ccc(O)cc1 110.8, C-H in methyl phosphate (COP(=O)(O)O) 100.1
ΔH = 223.5 - 210.9 = 12.6 kcal/mol

N#CCCOP(=O)(O)O + chloromethane (CCl) -> CC(CC#N)OP(=O)(O)O + hydrogen chloride (Cl)
Broken: C-H in N#CCCOP(=O)(O)O 99.8, C-Cl in chloromethane (CCl) 83.6
Formed: C-C in CC(CC#N)OP(=O)(O)O 92.7, H-Cl in hydrogen chloride (Cl) 103.0
ΔH = 183.4 - 195.7 = -12.3 kcal/mol

NC(=O)COP(=O)(O)O + chlorine (ClCl) -> hydrogen chloride (Cl) + NC(=O)C(Cl)OP(=O)(O)O
Broken: H-C in NC(=O)COP(=O)(O)O 92.5, Cl-Cl in chlorine (ClCl) 57.8
Formed: H-Cl in hydrogen chloride (Cl) 103.0, C-Cl in NC(=O)C(Cl)OP(=O)(O)O 74.4
ΔH = 150.3 - 177.4 = -27.1 kcal/mol